**Proton affinities of CCCC(C)N[N+](=O)[O-], calculated (isolated molecules, 298.15 K, ±0.02 eV)**

ion formed,atom,proton affinity (eV)
CCCC(C)[NH2+][N+](=O)[O-],N,8.373